Enthalpies of homolysis, calculated (gas phase, 298.15 K, some bonds left out, from a machine-learned potential, ±0.03 eV)

O=C(Cc1nccs1)NC1CCC2COCCC2C1:

bond: radicals formed; enthalpy of homolysis (eV)
- C-C: O=[C]NC1CCC2COCCC2C1 + [CH2]c1nccs1; 3.322
- C-C: [CH2]C(=O)NC1CCC2COCCC2C1 + [c]1nccs1; 4.477
- C-N: O=[C]Cc1nccs1 + [NH]C1CCC2COCCC2C1; 4.524
- C-N: [NH]C(=O)Cc1nccs1 + [CH]1CCC2COCCC2C1; 4.337
- C-H: O=C([CH]c1nccs1)NC1CCC2COCCC2C1 + [H]; 3.646
- C-H: O=C(Cc1n[c]cs1)NC1CCC2COCCC2C1 + [H]; 4.977
- C-H: O=C(Cc1nc[c]s1)NC1CCC2COCCC2C1 + [H]; 5.242
- N-H: O=C(Cc1nccs1)[N]C1CCC2COCCC2C1 + [H]; 4.926
- C-H: O=C(Cc1nccs1)N[C]1CCC2COCCC2C1 + [H]; 4.243
- C-H: O=C(Cc1nccs1)NC1[CH]CC2COCCC2C1 + [H]; 4.460
- C-H: O=C(Cc1nccs1)NC1C[CH]C2COCCC2C1 + [H]; 4.400
- C-H: O=C(Cc1nccs1)NC1CC[C]2COCCC2C1 + [H]; 4.366
- C-H: O=C(Cc1nccs1)NC1CCC2[CH]OCCC2C1 + [H]; 4.186
- C-H: O=C(Cc1nccs1)NC1CCC2CO[CH]CC2C1 + [H]; 4.267
- C-H: O=C(Cc1nccs1)NC1CCC2COC[CH]C2C1 + [H]; 4.474
- C-H: O=C(Cc1nccs1)NC1CCC2COCC[C]2C1 + [H]; 4.236
- C-H: O=C(Cc1nccs1)NC1[CH]C2CCOCC2CC1 + [H]; 4.344

O=C(Cc1ncno1)C1CCNCCCO1:

- C-C: O=[C]C1CCNCCCO1 + [CH2]c1ncno1; 3.251
- C-C: [CH2]C(=O)C1CCNCCCO1 + [c]1ncno1; 4.686
- C-C: O=[C]Cc1ncno1 + [CH]1CCNCCCO1; 3.542
- C-H: O=C([CH]c1ncno1)C1CCNCCCO1 + [H]; 3.974
- C-H: O=C(Cc1n[c]no1)C1CCNCCCO1 + [H]; 5.141
- C-H: O=C(Cc1ncno1)[C]1CCNCCCO1 + [H]; 3.514
- C-H: O=C(Cc1ncno1)C1[CH]CNCCCO1 + [H]; 4.237
- C-H: O=C(Cc1ncno1)C1C[CH]NCCCO1 + [H]; 3.928
- N-H: O=C(Cc1ncno1)C1CC[N]CCCO1 + [H]; 4.071
- C-H: O=C(Cc1ncno1)C1CCN[CH]CCO1 + [H]; 3.878
- C-H: O=C(Cc1ncno1)C1CCNC[CH]CO1 + [H]; 4.238
- C-H: O=C(Cc1ncno1)C1CCNCC[CH]O1 + [H]; 4.183

O=C(Cc1ncsn1)C1CCCNC1:

- C-C: O=[C]C1CCCNC1 + [CH2]c1ncsn1; 3.158
- C-C: [CH2]C(=O)C1CCCNC1 + [c]1ncsn1; 4.339
- C-C: O=[C]Cc1ncsn1 + [CH]1CCCNC1; 3.659
- C-H: O=C([CH]c1ncsn1)C1CCCNC1 + [H]; 3.808
- C-H: O=C(Cc1n[c]sn1)C1CCCNC1 + [H]; 4.894
- C-H: O=C(Cc1ncsn1)[C]1CCCNC1 + [H]; 3.901
- C-H: O=C(Cc1ncsn1)C1[CH]CCNC1 + [H]; 4.292
- C-H: O=C(Cc1ncsn1)C1C[CH]CNC1 + [H]; 4.315
- C-H: O=C(Cc1ncsn1)C1CC[CH]NC1 + [H]; 4.004
- N-H: O=C(Cc1ncsn1)C1CCC[N]C1 + [H]; 4.122
- C-H: O=C(Cc1ncsn1)C1[CH]NCCC1 + [H]; 4.008

O=C(Cc1nn[nH]n1)c1cnnnc1:

- C-C: O=[C]c1cnnnc1 + [CH2]c1nn[nH]n1; 3.311
- C-C: [CH2]C(=O)c1cnnnc1 + [c]1nn[nH]n1; 4.626
- C-C: O=[C]Cc1nn[nH]n1 + [c]1cnnnc1; 4.084
- C-H: O=C([CH]c1nn[nH]n1)c1cnnnc1 + [H]; 3.880
- N-H: O=C(CC1=N[N]N=N1)c1cnnnc1 + [H]; 4.881
- C-H: O=C(Cc1nn[nH]n1)c1[c]nnnc1 + [H]; 4.620

O=C(Cc1nnc[nH]1)C1CC(O)NCCC1C(F)(F)F:

- C-C: O=[C]C1CC(O)NCCC1C(F)(F)F + [CH2]c1nnc[nH]1; 3.338
- C-C: [CH2]C(=O)C1CC(O)NCCC1C(F)(F)F + [c]1nnc[nH]1; 4.679
- C-C: O=[C]Cc1nnc[nH]1 + OC1C[CH]C(C(F)(F)F)CCN1; 3.581
- C-O: O=C(Cc1nnc[nH]1)C1C[CH]NCCC1C(F)(F)F + [OH]; 4.057
- C-C: O=C(Cc1nnc[nH]1)C1[CH]CCNC(O)C1 + F[C](F)F; 4.210
- C-F: O=C(Cc1nnc[nH]1)C1CC(O)NCCC1[C](F)F + [F]; 5.478
- C-H: O=C([CH]c1nnc[nH]1)C1CC(O)NCCC1C(F)(F)F + [H]; 3.559
- C-H: O=C(Cc1nn[c][nH]1)C1CC(O)NCCC1C(F)(F)F + [H]; 5.142
- N-H: O=C(CC1=NN=C[N]1)C1CC(O)NCCC1C(F)(F)F + [H]; 4.500
- C-H: O=C(Cc1nnc[nH]1)[C]1CC(O)NCCC1C(F)(F)F + [H]; 4.021
- C-H: O=C(Cc1nnc[nH]1)C1[CH]C(O)NCCC1C(F)(F)F + [H]; 4.201
- C-H: O=C(Cc1nnc[nH]1)C1C[C](O)NCCC1C(F)(F)F + [H]; 4.024
- O-H: [O]C1CC(C(=O)Cc2nnc[nH]2)C(C(F)(F)F)CCN1 + [H]; 4.672
- N-H: O=C(Cc1nnc[nH]1)C1CC(O)[N]CCC1C(F)(F)F + [H]; 4.171
- C-H: O=C(Cc1nnc[nH]1)C1CC(O)N[CH]CC1C(F)(F)F + [H]; 3.960
- C-H: O=C(Cc1nnc[nH]1)C1CC(O)NC[CH]C1C(F)(F)F + [H]; 4.206
- C-H: O=C(Cc1nnc[nH]1)C1CC(O)NCC[C]1C(F)(F)F + [H]; 4.275

O=C(Cc1onnc1F)OCO:

- C-C: O=[C]OCO + [CH2]c1onnc1F; 3.407
- C-F: O=C(Cc1[c]nno1)OCO + [F]; 5.583
- C-O: O=[C]Cc1onnc1F + [O]CO; 4.325
- C-O: [O]C(=O)Cc1onnc1F + [CH2]O; 4.115
- C-O: [CH2]OC(=O)Cc1onnc1F + [OH]; 4.380
- C-H: O=C([CH]c1onnc1F)OCO + [H]; 3.729
- C-H: O=C(Cc1onnc1F)O[CH]O + [H]; 4.286
- O-H: [O]COC(=O)Cc1onnc1F + [H]; 4.665